**Enthalpies of homolysis, computed (gas phase, 298.15 K, some bonds left out, machine-learned potential, ±0.5 kcal/mol)**

**C=CC(OC(=O)CC(C)C)SC**

bond	radicals formed	enthalpy of homolysis (kcal/mol)
C-C	[CH]=C (vinyl radical) + CS[CH]OC(=O)CC(C)C	96.5
C-O	C=C[CH]SC + CC(C)CC([O])=O	71.2
C-O	C=CC([O])SC + CC(C)C[C]=O	95.7
C-C	C=CC(O[C]=O)SC + [CH2]C(C)C	94.7
C-C	[CH2]C(=O)OC(C=C)SC + C[CH]C (isopropyl radical)	85.4
C-C	C=CC(OC(=O)C[CH]C)SC + [CH3] (methyl radical)	89.9
C-S	C=C[CH]OC(=O)CC(C)C + C[S]	57.8
C-S	C=CC([S])OC(=O)CC(C)C + [CH3] (methyl radical)	74.6
C-H	[CH]=CC(OC(=O)CC(C)C)SC + [H] (hydrogen atom)	112.4
C-H	C=[C]C(OC(=O)CC(C)C)SC + [H] (hydrogen atom)	110.1
C-H	C=C[C](OC(=O)CC(C)C)SC + [H] (hydrogen atom)	84.1
C-H	C=CC(OC(=O)[CH]C(C)C)SC + [H] (hydrogen atom)	95.3
C-H	C=CC(OC(=O)C[C](C)C)SC + [H] (hydrogen atom)	97.7
C-H	[CH2]C(C)CC(=O)OC(C=C)SC + [H] (hydrogen atom)	102.1
C-H	[CH2]SC(C=C)OC(=O)CC(C)C + [H] (hydrogen atom)	95.0

**CC(C)C1CC(C#N)OC1=O**

bond	radicals formed	enthalpy of homolysis (kcal/mol)
C-C	[CH3] (methyl radical) + C[CH]C1CC(C#N)OC1=O	88.5
C-C	C[CH]C (isopropyl radical) + N#CC1C[CH]C(=O)O1	84.4
C-C	CC(C)C1C[CH]OC1=O + [C]#N	113.0
C-H	[CH2]C(C)C1CC(C#N)OC1=O + [H] (hydrogen atom)	101.3
C-H	C[C](C)C1CC(C#N)OC1=O + [H] (hydrogen atom)	97.1
C-H	CC(C)[C]1CC(C#N)OC1=O + [H] (hydrogen atom)	92.0
C-H	CC(C)C1[CH]C(C#N)OC1=O + [H] (hydrogen atom)	99.8
C-H	CC(C)C1C[C](C#N)OC1=O + [H] (hydrogen atom)	88.5

**C1CC2OCCC2O1**

bond	radicals formed	enthalpy of homolysis (kcal/mol)
C-H	[CH]1CC2OCCC2O1 + [H] (hydrogen atom)	94.0
C-H	[CH]1COC2CCOC12 + [H] (hydrogen atom)	99.7
C-H	C1CC2OCC[C]2O1 + [H] (hydrogen atom)	99.0

**C=CSC(C=C)C(=O)OC**

bond	radicals formed	enthalpy of homolysis (kcal/mol)
C-S	[CH]=C (vinyl radical) + C=CC([S])C(=O)OC	86.5
C-S	C=C[S] + C=C[CH]C(=O)OC	47.6
C-C	C=CS[CH]C(=O)OC + [CH]=C (vinyl radical)	85.8
C-C	C=C[CH]SC=C + CO[C]=O	73.0
C-O	C=CSC([C]=O)C=C + C[O] (methoxy radical)	100.2
C-H	[CH]=CSC(C=C)C(=O)OC + [H] (hydrogen atom)	111.1
C-H	C=[C]SC(C=C)C(=O)OC + [H] (hydrogen atom)	104.3
C-H	C=CS[C](C=C)C(=O)OC + [H] (hydrogen atom)	78.4
C-H	C=[C]C(SC=C)C(=O)OC + [H] (hydrogen atom)	108.1
C-H	[CH]=CC(SC=C)C(=O)OC + [H] (hydrogen atom)	111.7
C-H	[CH2]OC(=O)C(C=C)SC=C + [H] (hydrogen atom)	99.7

**CC(=O)N(C)c1noc(N(C)C)n1**

bond	radicals formed	enthalpy of homolysis (kcal/mol)
C-C	[CH3] (methyl radical) + CN(C)c1nc(N(C)[C]=O)no1	86.7
C-N	C[C]=O (acetyl radical) + C[N]c1noc(N(C)C)n1	83.8
C-N	CC(=O)[N]c1noc(N(C)C)n1 + [CH3] (methyl radical)	83.3
C-N	C[N]C(C)=O + CN(C)c1n[c]no1	111.6
C-N	CC(=O)N(C)c1n[c]on1 + C[N]C	112.1
C-N	C[N]c1nc(N(C)C(C)=O)no1 + [CH3] (methyl radical)	78.1
C-H	[CH2]C(=O)N(C)c1noc(N(C)C)n1 + [H] (hydrogen atom)	98.3
C-H	[CH2]N(C(C)=O)c1noc(N(C)C)n1 + [H] (hydrogen atom)	96.3

**O=CCOCc1cccs1**

bond	radicals formed	enthalpy of homolysis (kcal/mol)
C-C	[CH]=O (formyl radical) + [CH2]OCc1cccs1	78.9
C-O	[CH2]C=O + [O]Cc1cccs1	78.1
C-O	[O]CC=O + [CH2]c1cccs1	70.8
C-C	[CH2]OCC=O + [c]1cccs1	104.7
C-H	O=[C]COCc1cccs1 + [H] (hydrogen atom)	88.3
C-H	O=C[CH]OCc1cccs1 + [H] (hydrogen atom)	83.2
C-H	O=CCO[CH]c1cccs1 + [H] (hydrogen atom)	84.0
C-H	O=CCOCc1[c]ccs1 + [H] (hydrogen atom)	115.5
C-H	O=CCOCc1c[c]cs1 + [H] (hydrogen atom)	115.6
C-H	O=CCOCc1cc[c]s1 + [H] (hydrogen atom)	117.5